Electron affinities of radicals (computed, gas phase, 298.15 K, ±1.8 kJ/mol):

radical,anion,electron affinity (kJ/mol)
CC(C)(C=O)C[S],CC(C)(C=O)C[S-],230.6
O=C([N][SiH3])NCO,O=C([N-][SiH3])NCO,329.7
[O]CNC(=O)N[SiH3],O=C(N[SiH3])NC[O-],296.1
CS(=O)[C]1C=CNC=C1,CS(=O)[C-]1C=CNC=C1,72.4
C=CCC=CC[O],C=CCC=CC[O-],193.0